## Computed geometry (isolated molecules, Å, at the energy minimum)

33
C13H18FN
H 1.754 -1.683 1.166
H -0.855 -0.226 -2.870
H -2.437 -2.762 -2.364
H 0.444 0.876 2.908
H 1.411 3.023 2.463
C 1.387 0.482 0.964
H -2.409 -2.128 0.136
C 0.082 -1.438 -0.011
C -1.024 -1.120 -2.272
C -2.424 -1.686 -2.539
N -3.768 1.476 -2.087
H -0.248 -1.839 -2.521
H 2.687 3.072 0.547
C -3.586 0.367 -1.814
H 3.508 0.171 0.847
H 0.649 1.119 0.470
C 1.431 0.855 2.449
H 2.867 0.966 -0.587
H -2.719 -0.444 0.579
F -0.028 -2.791 -0.129
H 2.024 0.104 2.978
H 4.064 2.427 1.414
C 1.086 -0.957 0.714
C -2.400 -1.101 -0.228
C -0.997 -0.744 -0.761
H -0.844 0.328 -0.662
H 2.737 2.341 3.380
C 3.012 2.258 1.194
H -4.251 -1.545 -1.323
C 2.143 2.216 2.477
H -2.776 -1.499 -3.551
C -3.303 -1.029 -1.466
C 2.783 0.911 0.497

Structure: N#C[C@H]1CC[C@H](/C(F)=C\C2CCCC2)C1

33
C13H18FN
C -3.595 2.308 -1.316
N 3.946 -4.393 2.170
H -2.299 2.090 1.426
H -3.890 3.314 -1.607
C -2.796 1.341 0.804
C 3.473 -2.092 -0.450
C 1.895 -1.669 1.298
H -1.676 1.912 -2.321
H 3.304 -0.021 -1.117
H 2.081 -1.086 -1.787
H 4.014 -1.330 1.502
C -2.077 2.117 -1.329
H -4.052 1.620 -2.027
C 3.691 -3.370 1.694
H -4.386 2.830 0.665
C 0.309 -0.293 -0.102
H -4.861 1.242 0.108
C -4.037 1.952 0.124
C 2.657 -0.867 -0.891
C 1.723 -0.512 0.301
F -0.218 -1.378 -0.725
H -2.210 0.038 -0.811
H 4.508 -2.066 -0.784
H 0.040 1.624 0.579
H -3.033 0.493 1.444
C -0.438 0.791 0.076
H 2.067 0.410 0.770
C -1.856 0.961 -0.348
H 1.678 -1.378 2.323
C 3.351 -2.089 1.080
H -1.575 3.009 -0.943
H 3.022 -3.009 -0.830
H 1.241 -2.498 1.027

Structure: N#C[C@H]1CC[C@@H](/C(F)=C/C2CCCC2)C1

28
C10H14O3S
H -2.606 1.864 -0.600
H 4.113 1.246 0.351
O -0.261 0.606 -0.791
H 1.730 1.681 0.728
C -0.918 -1.905 1.258
C -0.727 1.392 0.297
H 0.744 -0.838 -2.593
H -0.339 1.002 1.241
S -2.426 -1.080 1.670
C 2.029 1.031 -0.080
O -3.442 -2.088 1.765
C 1.086 0.439 -0.915
H -0.384 2.424 0.189
H -0.688 -2.522 2.124
C 3.800 -0.042 -1.332
H -0.124 -1.187 1.080
C -2.238 1.337 0.281
H 4.852 -0.227 -1.494
C -2.817 -0.071 0.250
H -2.606 1.860 1.163
O -2.170 -0.209 2.784
H -3.906 -0.043 0.263
C 3.384 0.783 -0.299
C 2.846 -0.630 -2.162
H 3.155 -1.275 -2.972
C 1.497 -0.393 -1.958
H -2.501 -0.626 -0.631
H -1.084 -2.529 0.384

Structure: CS(=O)(=O)CCCOc1ccccc1